Deprotonation enthalpies, computed (isolated molecules, 298.15 K, ±1.9 kJ/mol)

ON=Cn1nccn1

ion formed: atom, deprotonation enthalpy (kJ/mol)
[O-]N=Cn1nccn1: O, 1471

ON=Cn1ncnn1

[O-]N=Cn1ncnn1: O, 1433

ON=Cn1nnnc1F

[O-]N=Cn1nnnc1F: O, 1405

ON=Cn1nnnc1S

ON=Cn1nnnc1[S-]: S, 1323

ONC#CC1CNC1

O[N-]C#CC1CNC1: N, 1474
[O-]NC#CC1CNC1: O, 1523
ONC#CC1C[N-]C1: N, 1630

ONC1CC(Cl)N1

[O-]NC1CC(Cl)N1: O, 1525

ONC1CCCC(O)N1

[O-]C1CCCC(NO)N1: O, 1533
[O-]NC1CCCC(O)N1: O, 1545
ONC1CCCC(O)[N-]1: N, 1560
O[N-]C1CCCC(O)N1: N, 1593

ONC1CCCCN1

[O-]NC1CCCCN1: O, 1565
ONC1CCCC[N-]1: N, 1571
O[N-]C1CCCCN1: N, 1603

ONC1CCCCS1

[O-]NC1CCCCS1: O, 1543

ONC1CCCCSC1

[O-]NC1CCCCSC1: O, 1564
O[N-]C1CCCCSC1: N, 1597

ONC1CCCNC1

[O-]NC1CCCNC1: O, 1558
O[N-]C1CCCNC1: N, 1605
ONC1CCC[N-]C1: N, 1621

ONC1CCNC1

[O-]NC1CCNC1: O, 1563
ONC1CC[N-]C1: N, 1613
O[N-]C1CCNC1: N, 1622